Heats of reaction (computed, isolated molecules, 298.15 K, from a machine-learned potential, ±2 kJ/mol)

reaction                                                                     ΔH (kJ/mol)
CC=CC(=O)COC + Br (hydrogen bromide) -> COCC(=O)CC(C)Br                      -67
CC=CC(=O)COC + O (water) -> CCC(O)C(=O)COC                                   -40
CC=CC(=O)CS + BrBr (bromine) -> CC(Br)C(Br)C(=O)CS                           -107
CC=CC(=O)CS + O (water) -> CC=CC(O)(O)CS                                     -25
CCC(=O)C=CCCl + C=CC=C (1,3-butadiene) -> CCC(=O)C1CC=CCC1CCl                -169
CCC(=O)C=CCCl + CO (methanol) -> CCC(O)(C=CCCl)OC                            -29
CCC(=O)C=CCN + C (methane) -> CC (ethane) + CC(=O)C=CCN                      11
CCC(=O)C=CCN + ClCl (chlorine) -> CC(Cl)C(=O)C=CCN + Cl (hydrogen chloride)  -119